Computed tautomeric equilibria (isolated molecules, 298.15 K, machine-learned potential, ±0.5 kcal/mol):

tautomer A: tautomer B; ΔH (A to B) (kcal/mol); ΔG (A to B) (kcal/mol)
C=CC(NC=CCCO)NC(=C)O: C=CC(NC=CCCO)NC(C)=O; -27.7; -27.6
C=CC(N=C(C)O)NC=CCCO: C=CC(NC=CCCO)NC(C)=O; -15.7; -15.5
C=CC(N=CCCCO)NC(C)=O: C=CC(NC=CCCO)NC(C)=O; 4.2; 4.3
C=CC(N=CCCCO)N=C(C)O: C=CC(NC=CCCO)NC(C)=O; -10.4; -9.6
C=CC(N=CCCCl)C(F)(F)F: C=CC(NC=CCCl)C(F)(F)F; 3.7; 4.4
C=CC(N=CCCF)[N+](=O)[O-]: C=CC(NC=CCF)[N+](=O)[O-]; -0.3; -0.1
C=CC(N=CCCF)=[N+]([O-])O: C=CC(NC=CCF)[N+](=O)[O-]; -4.7; -4.8
C=CC(NC=CCF)=[N+]([O-])O: C=CC(NC=CCF)[N+](=O)[O-]; -8.2; -8.1
C=CC(N=CCCN)C1CC1: C=CC(NC=CCN)C1CC1; 3.5; 4.1
C=CC(NC=CCO)OC(=C)O: C=CC(NC=CCO)OC(C)=O; -28.7; -29.1
C=CC(N=CCCO)OC(=C)O: C=CC(NC=CCO)OC(C)=O; -25.1; -25.3
C=CC(N=CCCO)OC(C)=O: C=CC(NC=CCO)OC(C)=O; 4.2; 3.8
C=CC(NCC=N)C(=O)OC: C=CC(NC=CN)C(=O)OC; -1.5; -1.4
C=CC(NCC=N)=C(O)OC: C=CC(NC=CN)C(=O)OC; -22.6; -23.1
C=CC(NC=CN)=C(O)OC: C=CC(NC=CN)C(=O)OC; -19.6; -19.5
C=CC(NC=CNC(=C)O)B(O)O: C=CC(NC=CNC(C)=O)B(O)O; -27.7; -27.6
C=CC(NC=CN=C(C)O)B(O)O: C=CC(NC=CNC(C)=O)B(O)O; -12.3; -11.9
C=CC(NC=CNC(=C)O)C1CO1: C=CC(NC=CNC(C)=O)C1CO1; -25.4; -25.3
C=CC(NC=CN=C(C)O)C1CO1: C=CC(NC=CNC(C)=O)C1CO1; -11.2; -12.2